**Conformers, calculated (gas phase, atoms numbered as in the SMILES, hydrogens last, machine-learned potential, ±0.4 kJ/mol)**

**NC[C@H]1NC(=O)[C@@H]1C1CC1**

conformer	shape	relative energy (kJ/mol)
1	H11-N1-C2-C3 72°; N1-C2-C3-N4 64°; C5-C7-C8-C9 43°	0.0
2	H11-N1-C2-C3 -170°; N1-C2-C3-N4 64°; C5-C7-C8-C9 94°	3.9
3	H11-N1-C2-C3 -60°; N1-C2-C3-N4 -173°; C5-C7-C8-C9 43°	3.9
4	H11-N1-C2-C3 -179°; N1-C2-C3-N4 -54°; C5-C7-C8-C9 98°	4.7
5	H11-N1-C2-C3 169°; N1-C2-C3-N4 66°; C5-C7-C8-C9 168°	5.7

**NC[C@H]1NC(=O)[C@H]1C=O**

conformer	shape	relative energy (kJ/mol)
1	H10-N1-C2-C3 -163°; N1-C2-C3-N4 -51°; C5-C7-C8-O9 166°	0.0
2	H10-N1-C2-C3 -160°; N1-C2-C3-N4 180°; C5-C7-C8-O9 127°; hydrogen bond N1-H···O9 2.21 Å	1.4
3	H10-N1-C2-C3 -166°; N1-C2-C3-N4 61°; C5-C7-C8-O9 126°	3.4

**NC[C@H]1NC(=O)[C@@H]1CF**

conformer	shape	relative energy (kJ/mol)
1	H10-N1-C2-C3 -167°; N1-C2-C3-N4 63°; C5-C7-C8-F9 -171°	0.0
2	H10-N1-C2-C3 -178°; N1-C2-C3-N4 -55°; C5-C7-C8-F9 -54°	1.2
3	H10-N1-C2-C3 163°; N1-C2-C3-N4 64°; C5-C7-C8-F9 -170°	3.1
4	H10-N1-C2-C3 54°; N1-C2-C3-N4 -174°; C5-C7-C8-F9 -171°	3.3
5	H10-N1-C2-C3 177°; N1-C2-C3-N4 -180°; C5-C7-C8-F9 -175°	3.9

**NC[C@H]1NC(=O)[C@H]1CO**

conformer	shape	relative energy (kJ/mol)
1	H10-N1-C2-C3 -65°; N1-C2-C3-N4 -173°; C5-C7-C8-O9 176°; C7-C8-O9-H19 -59°; hydrogen bond O9-H···N1 1.97 Å	0.0
2	H10-N1-C2-C3 -170°; N1-C2-C3-N4 65°; C5-C7-C8-O9 -67°; C7-C8-O9-H19 52°; hydrogen bond O9-H···O6 2.28 Å	8.7
3	H10-N1-C2-C3 70°; N1-C2-C3-N4 178°; C5-C7-C8-O9 175°; C7-C8-O9-H19 171°; hydrogen bond N1-H···O9 2.20 Å	11.1
4	H10-N1-C2-C3 -70°; N1-C2-C3-N4 -31°; C5-C7-C8-O9 31°; C7-C8-O9-H19 -61°; hydrogen bond N1-H···O9 2.07 Å	12.1
5	H10-N1-C2-C3 94°; N1-C2-C3-N4 -166°; C5-C7-C8-O9 49°; C7-C8-O9-H19 -69°	12.5

**NC[C@H]1NC(=O)[C@@H]1CO**

conformer	shape	relative energy (kJ/mol)
1	H10-N1-C2-C3 63°; N1-C2-C3-N4 -54°; C5-C7-C8-O9 -45°; C7-C8-O9-H19 72°	0.0
2	H10-N1-C2-C3 -169°; N1-C2-C3-N4 67°; C5-C7-C8-O9 -47°; C7-C8-O9-H19 71°	0.8
3	H10-N1-C2-C3 74°; N1-C2-C3-N4 66°; C5-C7-C8-O9 67°; C7-C8-O9-H19 -50°	0.9
4	H10-N1-C2-C3 158°; N1-C2-C3-N4 -173°; C5-C7-C8-O9 -174°; C7-C8-O9-H19 26°; hydrogen bond O9-H···N1 2.13 Å	1.4
5	H10-N1-C2-C3 -158°; N1-C2-C3-N4 -167°; C5-C7-C8-O9 -172°; C7-C8-O9-H19 49°	3.1

**NC[C@H]1NC(=O)[C@H]1S**

conformer	shape	relative energy (kJ/mol)
1	H9-N1-C2-C3 -166°; N1-C2-C3-N4 -178°; C5-C7-S8-H16 35°	0.0
2	H9-N1-C2-C3 60°; N1-C2-C3-N4 -43°; C5-C7-S8-H16 58°	0.6
3	H9-N1-C2-C3 74°; N1-C2-C3-N4 63°; C5-C7-S8-H16 -29°	0.8